**Conformers, calculated (gas phase, atoms numbered as in the SMILES, hydrogens last, ±0.1 kcal/mol)**

N[C@@H](CF)Cc1ccc(Cl)cc1:

conformer: shape | energy above the lowest (kcal/mol)
- 1: H13-N1-C2-C3 176°; N1-C2-C3-F4 -62°; N1-C2-C5-C6 63°; C2-C5-C6-C7 81° | 0.00
- 2: H13-N1-C2-C3 -58°; N1-C2-C3-F4 179°; N1-C2-C5-C6 -62°; C2-C5-C6-C7 88° | 0.53
- 3: H13-N1-C2-C3 -61°; N1-C2-C3-F4 65°; N1-C2-C5-C6 176°; C2-C5-C6-C7 101° | 0.69
- 4: H13-N1-C2-C3 166°; N1-C2-C3-F4 178°; N1-C2-C5-C6 -60°; C2-C5-C6-C7 91° | 0.82
- 5: H13-N1-C2-C3 -73°; N1-C2-C3-F4 -179°; N1-C2-C5-C6 63°; C2-C5-C6-C7 -103° | 1.28

N[C@@H](CF)Cc1ccccc1:

- 1: H12-N1-C2-C3 59°; N1-C2-C3-F4 -62°; N1-C2-C5-C6 63°; C2-C5-C6-C7 -97° | 0.00
- 2: H12-N1-C2-C3 -61°; N1-C2-C3-F4 65°; N1-C2-C5-C6 175°; C2-C5-C6-C7 101° | 0.74
- 3: H12-N1-C2-C3 -62°; N1-C2-C3-F4 -58°; N1-C2-C5-C6 -61°; C2-C5-C6-C7 86° | 0.89
- 4: H12-N1-C2-C3 170°; N1-C2-C3-F4 -179°; N1-C2-C5-C6 62°; C2-C5-C6-C7 -104° | 1.27
- 5: H12-N1-C2-C3 171°; N1-C2-C3-F4 -64°; N1-C2-C5-C6 -73°; C2-C5-C6-C7 -109° | 1.95

N[C@@H](CO)C(F)(F)F:

- 1: H9-N1-C2-C3 167°; N1-C2-C3-O4 -59°; C2-C3-O4-H14 45°; N1-C2-C5-F6 -60°; hydrogen bond O4-H···N1 2.26 Å | 0.00
- 2: H9-N1-C2-C3 -172°; N1-C2-C3-O4 52°; C2-C3-O4-H14 72°; N1-C2-C5-F6 54° | 1.19
- 3: H9-N1-C2-C3 169°; N1-C2-C3-O4 -64°; C2-C3-O4-H14 173°; N1-C2-C5-F6 56° | 2.34
- 4: H9-N1-C2-C3 166°; N1-C2-C3-O4 -62°; C2-C3-O4-H14 -77°; N1-C2-C5-F6 -65° | 2.75
- 5: H9-N1-C2-C3 -174°; N1-C2-C3-O4 52°; C2-C3-O4-H14 -34°; N1-C2-C5-F6 -180°; hydrogen bond O4-H···N1 2.24 Å | 3.09

N[C@@H](CO)CCC(=O)O:

- 1: H10-N1-C2-C3 55°; N1-C2-C3-O4 -176°; C2-C3-O4-H15 -80°; N1-C2-C5-C6 -59°; C2-C5-C6-C7 -90°; hydrogen bond O4-H···O8 1.95 Å | 0.00
- 2: H10-N1-C2-C3 -77°; N1-C2-C3-O4 -55°; C2-C3-O4-H15 39°; N1-C2-C5-C6 170°; C2-C5-C6-C7 -69°; hydrogen bond O4-H···N1 2.18 Å | 0.98
- 3: H10-N1-C2-C3 72°; N1-C2-C3-O4 61°; C2-C3-O4-H15 -45°; N1-C2-C5-C6 -175°; C2-C5-C6-C7 -55° | 1.23
- 4: H10-N1-C2-C3 -60°; N1-C2-C3-O4 58°; C2-C3-O4-H15 178°; N1-C2-C5-C6 44°; C2-C5-C6-C7 52°; hydrogen bond O9-H···N1 1.86 Å | 1.53
- 5: H10-N1-C2-C3 162°; N1-C2-C3-O4 -56°; C2-C3-O4-H15 41°; N1-C2-C5-C6 63°; C2-C5-C6-C7 -179°; hydrogen bond O4-H···N1 2.21 Å | 1.73